**Conformers (calculated, gas phase, atoms numbered as in the SMILES, hydrogens last, from a machine-learned potential, ±0.4 kJ/mol)**

**CO[C@@H](NCC(C)=O)C(=O)O**

conformer  shape                                                                                                                         ΔE (kJ/mol)
1          C1-O2-C3-N4 68°; O2-C3-N4-C5 -179°; C3-N4-C5-C6 -92°; N4-C5-C6-C7 162°; O2-C3-C9-O10 169°; hydrogen bond O11-H···O2 1.92 Å    0.00
2          C1-O2-C3-N4 66°; O2-C3-N4-C5 -166°; C3-N4-C5-C6 -158°; N4-C5-C6-C7 -167°; O2-C3-C9-O10 169°; hydrogen bond O11-H···O2 1.91 Å  2.92
3          C1-O2-C3-N4 -62°; O2-C3-N4-C5 -78°; C3-N4-C5-C6 -71°; N4-C5-C6-C7 174°; O2-C3-C9-O10 -138°                                    3.98
4          C1-O2-C3-N4 168°; O2-C3-N4-C5 -91°; C3-N4-C5-C6 -79°; N4-C5-C6-C7 -178°; O2-C3-C9-O10 1°; hydrogen bond O11-H···O8 1.97 Å     4.04
5          C1-O2-C3-N4 148°; O2-C3-N4-C5 -45°; C3-N4-C5-C6 -62°; N4-C5-C6-C7 178°; O2-C3-C9-O10 -97°                                     7.51

**C#CC[C@@H]1N[C@H](O)[C@@H](S(C)(=O)=O)[C@@]1(N)F**

conformer  shape                                                                                                           ΔE (kJ/mol)
1          C2-C3-C4-N5 52°; N5-C6-O7-H22 -40°; C6-C8-S9-C10 -78°; C8-C13-N14-H27 56°; hydrogen bond N14-H···O12 2.19 Å     0.00
2          C2-C3-C4-N5 -164°; N5-C6-O7-H22 49°; C6-C8-S9-C10 -79°; C8-C13-N14-H27 -173°; hydrogen bond N14-H···O12 2.27 Å  3.95
3          C2-C3-C4-N5 -66°; N5-C6-O7-H22 43°; C6-C8-S9-C10 -79°; C8-C13-N14-H27 58°; hydrogen bond N14-H···O12 2.25 Å     4.28
4          C2-C3-C4-N5 -164°; N5-C6-O7-H22 52°; C6-C8-S9-C10 57°; C8-C13-N14-H27 57°                                       7.67
5          C2-C3-C4-N5 -168°; N5-C6-O7-H22 71°; C6-C8-S9-C10 -81°; C8-C13-N14-H27 60°                                      13.09

**C#CC[C@@H]1N[C@H](O)[C@@H](S(C)(=O)=O)[C@]1(N)F**

conformer  shape                                                                                                           ΔE (kJ/mol)
1          C2-C3-C4-N5 -176°; N5-C6-O7-H22 -176°; C6-C8-S9-C10 64°; C8-C13-N14-H27 177°                                    0.00
2          C2-C3-C4-N5 -176°; N5-C6-O7-H22 63°; C6-C8-S9-C10 -70°; C8-C13-N14-H27 -54°; hydrogen bond N14-H···O12 2.22 Å   3.50
3          C2-C3-C4-N5 -175°; N5-C6-O7-H22 81°; C6-C8-S9-C10 67°; C8-C13-N14-H27 -53°                                      6.72
4          C2-C3-C4-N5 -176°; N5-C6-O7-H22 -59°; C6-C8-S9-C10 46°; C8-C13-N14-H27 -65°; hydrogen bond N14-H···O12 2.17 Å   8.34
5          C2-C3-C4-N5 -66°; N5-C6-O7-H22 176°; C6-C8-S9-C10 -167°; C8-C13-N14-H27 174°; hydrogen bond N14-H···O11 2.14 Å  11.38

**CCOc1c(NCC2Cc3nccnc3C2)ccc(F)c1C(N)=O**

conformer  shape                                                                                       ΔE (kJ/mol)
1          C1-C2-O3-C4 176°; C2-O3-C4-C5 89°; C4-C5-N6-C7 158°; C5-N6-C7-C8 -62°; N6-C7-C8-C9 -64°     0.00
2          C1-C2-O3-C4 76°; C2-O3-C4-C5 81°; C4-C5-N6-C7 165°; C5-N6-C7-C8 176°; N6-C7-C8-C9 -58°      3.00
3          C1-C2-O3-C4 -176°; C2-O3-C4-C5 96°; C4-C5-N6-C7 166°; C5-N6-C7-C8 89°; N6-C7-C8-C9 179°     4.36
4          C1-C2-O3-C4 -71°; C2-O3-C4-C5 109°; C4-C5-N6-C7 162°; C5-N6-C7-C8 -178°; N6-C7-C8-C9 -65°   6.40
5          C1-C2-O3-C4 -176°; C2-O3-C4-C5 102°; C4-C5-N6-C7 -153°; C5-N6-C7-C8 166°; N6-C7-C8-C9 177°  8.89

**C/C=C/[C@@H]1C[C@@]1(N)C(=O)Oc1ccc(C)cc1CN**

conformer  shape                                                                                                                             ΔE (kJ/mol)
1          C2-C3-C4-C5 -150°; C5-C6-N7-H28 88°; C5-C6-C8-O9 -153°; C6-C8-O10-C11 179°; C8-O10-C11-C12 108°; hydrogen bond N19-H···O9 2.24 Å  0.00
2          C2-C3-C4-C5 -146°; C5-C6-N7-H28 89°; C5-C6-C8-O9 -149°; C6-C8-O10-C11 170°; C8-O10-C11-C12 84°                                    2.80
3          C2-C3-C4-C5 -151°; C5-C6-N7-H28 91°; C5-C6-C8-O9 31°; C6-C8-O10-C11 -175°; C8-O10-C11-C12 -65°                                    5.63
4          C2-C3-C4-C5 137°; C5-C6-N7-H28 72°; C5-C6-C8-O9 32°; C6-C8-O10-C11 -161°; C8-O10-C11-C12 -107°                                    16.16
5          C2-C3-C4-C5 -11°; C5-C6-N7-H28 -164°; C5-C6-C8-O9 18°; C6-C8-O10-C11 -177°; C8-O10-C11-C12 -103°                                  18.60

**C/C=C\[C@@H]1C[C@@]1(N)C(=O)Oc1ccc(C)cc1CN**

conformer  shape                                                                                                                               ΔE (kJ/mol)
1          C2-C3-C4-C5 -168°; C5-C6-N7-H28 -150°; C5-C6-C8-O9 -162°; C6-C8-O10-C11 174°; C8-O10-C11-C12 100°; hydrogen bond N19-H···O9 2.27 Å  0.00
2          C2-C3-C4-C5 -148°; C5-C6-N7-H28 89°; C5-C6-C8-O9 -144°; C6-C8-O10-C11 -177°; C8-O10-C11-C12 -63°                                    1.76
3          C2-C3-C4-C5 -149°; C5-C6-N7-H28 89°; C5-C6-C8-O9 20°; C6-C8-O10-C11 170°; C8-O10-C11-C12 84°                                        2.29
4          C2-C3-C4-C5 -171°; C5-C6-N7-H28 98°; C5-C6-C8-O9 18°; C6-C8-O10-C11 -175°; C8-O10-C11-C12 -102°                                     2.60
5          C2-C3-C4-C5 142°; C5-C6-N7-H28 -46°; C5-C6-C8-O9 15°; C6-C8-O10-C11 -179°; C8-O10-C11-C12 -109°; hydrogen bond N19-H···O9 2.19 Å    10.06